# Tautomers, calculated (isolated molecules, 298.15 K, from a machine-learned potential, ±0.4 kcal/mol)

tautomer A         tautomer B         ΔH (A to B) (kcal/mol)  ΔG (A to B) (kcal/mol)
N#CCC=C(O)C(=O)O   N#CCCC(=O)C(=O)O   -3.1                    -3.5
NCC=C(O)C(=O)O     NCCC(=O)C(=O)O     -2.8                    -3.3
O=C(O)C(O)=CB(O)O  O=C(O)C(=O)CB(O)O  -3.3                    -3.2
O=C(O)C(O)=CC1CC1  O=C(O)C(=O)CC1CC1  -1.2                    -1.3